Distorted molecules, calculated positions (Å) and forces (eV/Å, ±0.009). Atoms in the order of the SMILES, hydrogens last

CP(C)(=O)[C@H]1CCC[C@@H]1Br

Energy above the relaxed shape: 0.369 eV

atom x y z Fx Fy Fz
C1 -1.505 -2.219 0.552 0.523 1.334 0.405
P2 -0.301 -1.340 -0.488 -0.915 0.251 -0.021
C3 1.140 -2.380 -0.435 1.826 0.920 -1.041
O4 -0.804 -1.013 -1.844 0.143 -0.199 0.146
C5 0.113 0.153 0.439 1.597 0.678 0.528
C6 1.379 0.940 -0.209 -2.553 -0.305 0.436
C7 0.940 2.420 -0.183 -0.832 -1.544 1.796
C8 -0.574 2.328 -0.441 0.674 -0.922 -0.630
C9 -1.032 1.187 0.458 -0.740 -0.941 -0.720
Br10 -1.433 1.802 2.274 0.117 0.012 -0.044
H11 -2.385 -1.584 0.634 -0.134 -0.109 -0.020
H12 -1.112 -2.391 1.557 -0.006 -0.079 -0.170
H13 -1.750 -3.128 0.070 -0.345 -0.970 -0.401
H14 0.935 -3.331 -0.927 0.002 0.021 0.172
H15 1.964 -1.849 -1.038 -1.170 -0.813 0.773
H16 1.529 -2.502 0.575 -0.161 -0.197 0.007
H17 0.396 -0.139 1.466 -0.240 0.075 -0.357
H18 1.491 0.582 -1.209 0.072 -0.014 -0.864
H19 2.262 0.702 0.314 1.046 -0.050 0.754
H20 1.084 2.789 0.868 0.170 0.121 -1.126
H21 1.463 2.936 -0.933 0.661 1.177 -0.620
H22 -0.727 1.998 -1.502 -0.069 0.314 0.846
H23 -1.118 3.217 -0.222 -0.342 0.722 -0.104
H24 -1.989 0.729 0.117 0.676 0.519 0.255

C#CCOC(=N)CCC(C)=O

Energy above the relaxed shape: 7.002 eV

atom x y z Fx Fy Fz
C1 -0.795 -1.520 4.430 3.598 0.061 11.067
C2 -1.156 -1.671 3.367 -0.950 1.017 -8.408
C3 -1.286 -1.406 1.971 -4.373 3.234 -1.659
O4 -0.233 -1.357 1.124 4.417 0.719 0.589
C5 -0.341 -1.125 -0.174 -13.305 -0.508 2.448
N6 -1.695 -1.032 -0.719 5.017 -0.908 8.069
C7 0.785 -0.967 -0.817 11.197 0.374 -8.272
C8 1.381 0.532 -1.088 -4.798 -1.038 8.109
C9 0.572 1.424 -1.810 -5.230 0.785 -4.037
C10 0.470 3.060 -1.711 8.075 -5.324 0.284
O11 -0.249 0.816 -2.546 1.055 2.101 0.574
H12 -0.402 -1.620 5.467 -0.805 0.331 -1.562
H13 -2.041 -0.498 1.596 1.740 -1.911 1.714
H14 -1.792 -2.198 1.638 -2.811 -3.143 -1.596
H15 -1.503 -1.039 -1.615 0.821 0.549 -6.108
H16 1.782 -1.490 -0.471 -2.372 0.626 0.175
H17 0.736 -1.367 -1.918 -0.378 0.497 1.966
H18 1.259 0.917 0.122 0.461 -0.387 -2.756
H19 2.321 0.755 -1.204 5.623 -0.081 -0.887
H20 0.105 3.398 -2.601 -1.120 1.313 -1.722
H21 0.128 3.131 -0.775 -2.137 1.321 3.067
H22 1.769 3.222 -1.493 -3.726 0.370 -1.052

O/N=C/CCl

Energy above the relaxed shape: 0.594 eV

atom x y z Fx Fy Fz
O1 1.137 -0.348 -1.955 1.308 -2.303 3.025
N2 0.242 0.256 -1.132 -2.082 1.413 -0.997
C3 0.206 -0.190 0.045 1.556 -2.755 -0.131
C4 -0.931 0.154 0.975 1.758 -1.457 0.255
Cl5 -0.056 0.890 2.306 0.089 0.779 1.360
H6 1.141 0.110 -2.738 -0.302 1.926 -2.614
H7 1.077 -0.941 0.257 -1.915 1.078 0.405
H8 -1.447 -0.736 1.424 0.378 0.846 -0.902
H9 -1.563 0.876 0.532 -0.791 0.472 -0.398

C#CC/C(O)=C\CC(=O)O

Energy above the relaxed shape: 0.182 eV

atom x y z Fx Fy Fz
C1 -1.776 -1.590 2.977 -0.013 -0.007 0.019
C2 -1.152 -1.331 1.979 0.014 0.009 -0.029
C3 -0.466 -0.948 0.745 0.017 -0.009 0.012
C4 -0.768 0.480 0.362 -0.001 0.025 -0.020
O5 -2.044 0.900 0.589 0.022 0.008 -0.014
C6 0.090 1.308 -0.240 -0.013 -0.019 0.007
C7 1.495 0.929 -0.629 -0.004 -0.018 -0.012
C8 1.468 0.085 -1.877 0.006 0.035 0.175
O9 1.395 -1.117 -1.896 0.006 0.070 -0.043
O10 1.482 0.830 -2.998 0.419 3.099 3.856
H11 -2.302 -1.842 3.864 -0.003 -0.003 0.009
H12 0.606 -1.099 0.845 -0.012 0.005 -0.001
H13 -0.791 -1.607 -0.064 -0.001 -0.005 0.000
H14 -2.437 0.331 1.259 -0.018 -0.009 0.017
H15 -0.270 2.288 -0.516 -0.001 0.003 0.003
H16 1.986 0.346 0.146 0.006 -0.007 0.017
H17 2.080 1.827 -0.812 0.005 -0.003 -0.005
H18 1.407 0.262 -3.676 -0.430 -3.175 -3.993

C#C/C=C\[C@H](CF)OC=C

Energy above the relaxed shape: 5.754 eV

atom x y z Fx Fy Fz
C1 2.114 -0.403 2.595 -22.961 0.709 -2.791
C2 0.916 -0.585 2.119 3.363 2.122 1.669
C3 -0.525 -0.438 1.763 -1.987 -4.901 4.292
C4 -1.127 -0.044 0.656 1.612 0.130 -1.769
C5 -0.195 0.613 -0.317 -8.251 3.038 -0.488
C6 -0.727 2.269 -0.187 3.448 -6.129 -4.310
F7 0.240 2.845 -0.862 1.279 2.758 -2.413
O8 -0.740 0.319 -1.580 1.183 -1.095 -1.397
C9 -0.223 -0.791 -2.208 1.405 -1.433 2.338
C10 0.609 -1.753 -1.660 -0.517 2.304 1.491
H11 2.950 -0.501 2.582 17.199 -1.894 0.223
H12 -1.323 -1.221 2.486 2.635 2.591 -1.670
H13 -2.157 -0.201 0.210 1.252 0.153 1.470
H14 0.783 0.434 -0.234 3.786 -0.198 0.433
H15 -1.667 2.292 -0.567 -2.610 0.567 -0.919
H16 -0.464 2.336 0.712 0.478 1.644 7.788
H17 -0.672 -0.864 -3.135 -0.416 -0.194 -1.947
H18 1.140 -2.536 -2.216 -0.725 0.443 0.177
H19 0.871 -1.589 -0.541 -0.172 -0.616 -2.178

COOC/C=C\CC(N)=O

Energy above the relaxed shape: 0.377 eV

atom x y z Fx Fy Fz
C1 0.967 2.358 0.973 -0.009 0.004 -0.016
O2 0.114 1.269 1.276 -0.012 -0.008 0.005
O3 0.906 0.375 2.099 0.009 0.002 0.009
C4 1.206 -0.759 1.287 -0.010 -0.017 0.022
C5 0.000 -1.597 1.021 0.135 0.096 -0.027
C6 -0.589 -1.789 -0.162 5.142 3.715 0.165
C7 -0.201 -1.193 -1.481 0.084 0.085 0.026
C8 -1.283 -0.261 -2.016 0.021 0.008 0.014
N9 -1.601 0.762 -1.183 -0.011 -0.020 -0.025
O10 -1.796 -0.415 -3.107 -0.009 0.001 -0.011
H11 1.839 2.027 0.409 0.006 0.005 0.002
H12 0.365 3.026 0.359 0.006 -0.006 0.001
H13 1.278 2.864 1.885 0.005 0.003 0.003
H14 1.704 -0.431 0.373 -0.007 -0.004 0.004
H15 1.929 -1.304 1.896 -0.004 0.006 0.000
H16 -0.431 -2.074 1.894 -0.013 -0.010 0.010
H17 -1.362 -2.347 -0.186 -5.330 -3.854 -0.163
H18 -0.072 -1.969 -2.232 0.000 -0.017 -0.015
H19 0.728 -0.628 -1.410 -0.006 -0.001 -0.024
H20 -2.361 1.360 -1.448 -0.008 0.007 0.002
H21 -1.234 0.800 -0.246 0.010 0.005 0.016

NC[C@H]1C[C@H]1/C=C/Br

Energy above the relaxed shape: 2.542 eV

atom x y z Fx Fy Fz
N1 0.984 -0.562 1.919 7.728 -2.818 2.738
C2 1.223 -0.858 0.611 3.351 -2.500 -3.030
C3 1.251 0.286 -0.412 2.329 0.408 4.895
C4 0.821 0.081 -1.746 -0.430 3.404 -0.259
C5 -0.034 0.899 -0.716 -2.671 -4.331 0.184
C6 -1.358 0.198 -0.168 7.122 -0.124 -2.919
C7 -2.356 0.890 0.057 -6.939 6.633 2.860
Br8 -3.975 0.071 0.764 0.310 0.115 -0.333
H9 0.205 -0.192 2.087 -7.841 3.594 1.826
H10 1.240 -1.286 2.645 -0.490 1.314 -1.664
H11 2.297 -1.318 0.546 -1.727 0.621 0.051
H12 0.585 -1.671 0.309 -0.479 -0.404 -1.032
H13 2.085 0.968 -0.067 -0.905 -0.586 -1.085
H14 1.199 0.661 -2.542 0.692 0.772 -0.500
H15 0.529 -0.809 -2.102 -1.370 -3.255 -0.629
H16 -0.187 1.902 -0.777 0.097 2.618 -0.569
H17 -1.451 -0.827 -0.196 0.199 -2.111 0.155
H18 -2.546 2.098 0.169 1.026 -3.349 -0.689

CC(=O)O[C@H](CC1CC1)c1ccc(N)cc1

Energy above the relaxed shape: 9.528 eV

atom x y z Fx Fy Fz
C1 -1.868 1.674 3.788 6.785 8.518 -5.371
C2 -1.377 1.817 2.244 -0.218 -2.639 1.541
O3 -1.414 2.732 1.525 -0.676 2.960 -0.594
O4 -0.804 0.660 1.711 -4.748 -0.911 13.750
C5 -0.402 0.640 0.605 7.273 0.382 -17.663
C6 -1.609 0.320 -0.589 3.223 -3.969 3.046
C7 -1.219 0.255 -2.064 -6.903 7.508 2.999
C8 -1.201 1.701 -2.696 -8.366 -3.339 8.977
C9 -2.398 0.757 -2.960 4.617 0.391 1.667
C10 0.762 -0.370 0.211 -1.604 -0.502 3.553
C11 1.963 -0.016 -0.324 -0.524 2.234 -2.266
C12 2.900 -0.998 -0.603 1.993 -0.743 0.647
C13 2.728 -2.323 -0.035 -2.177 7.204 -1.268
N14 3.633 -3.194 -0.335 4.449 -7.485 3.216
C15 1.525 -2.486 0.673 12.967 -16.525 -0.418
C16 0.684 -1.703 0.826 -13.542 14.036 1.036
H17 -2.366 0.919 3.876 -6.378 -7.879 1.175
H18 -0.936 1.513 4.223 1.502 -0.124 1.320
H19 -2.174 2.694 3.921 -0.897 -0.109 0.835
H20 0.184 1.582 0.203 -1.628 -0.755 0.949
H21 -2.259 1.016 -0.177 -2.092 1.247 -0.521
H22 -1.850 -0.778 -0.143 -0.138 2.289 -1.280
H23 -0.457 -0.258 -2.278 5.214 -4.605 -2.148
H24 -1.441 2.489 -1.964 0.303 -0.394 -0.457
H25 -0.600 1.937 -3.328 6.874 2.325 -7.675
H26 -3.262 0.948 -2.425 -1.601 0.108 0.382
H27 -2.313 0.318 -3.869 -0.853 -1.071 -2.716
H28 2.118 1.037 -0.811 -0.303 -1.891 1.247
H29 3.881 -0.605 -1.079 -1.625 -1.325 0.704
H30 3.768 -4.005 0.522 -0.977 2.512 -3.107
H31 4.589 -2.855 -0.335 -0.282 0.456 -0.560
H32 1.487 -3.611 1.171 -0.138 2.640 -1.078
H33 -0.264 -1.807 1.361 0.474 -0.545 0.075